## Proton affinities of C=C(C)C(N)C(=O)NCc1ccc(Cl)cc1 (calculated, isolated molecules, 298.15 K, ±0.6 kcal/mol)

| ion formed | atom | proton affinity (kcal/mol) |
| --- | --- | --- |
| C=C(C)C([NH3+])C(=O)NCc1ccc(Cl)cc1 | N | 225.4 |
| C=C(C)C(N)C(=[OH+])NCc1ccc(Cl)cc1 | O | 223.0 |